Enthalpies of homolysis, calculated (isolated molecules, 298.15 K, some bonds left out, ±0.5 kcal/mol)

**CCC1CCOCS1**

{"bond": "C-C", "radicals_formed": "[CH2]C + [CH]1CCOCS1", "enthalpy_of_homolysis_kcal_per_mol": 83.3}
{"bond": "C-C", "radicals_formed": "[CH3] + [CH2]C1CCOCS1", "enthalpy_of_homolysis_kcal_per_mol": 89.5}
{"bond": "C-H", "radicals_formed": "CCC1CCO[CH]S1 + [H]", "enthalpy_of_homolysis_kcal_per_mol": 92.3}
{"bond": "C-H", "radicals_formed": "CC[C]1CCOCS1 + [H]", "enthalpy_of_homolysis_kcal_per_mol": 93.1}
{"bond": "C-H", "radicals_formed": "C[CH]C1CCOCS1 + [H]", "enthalpy_of_homolysis_kcal_per_mol": 98.1}
{"bond": "C-H", "radicals_formed": "CCC1[CH]COCS1 + [H]", "enthalpy_of_homolysis_kcal_per_mol": 99.5}
{"bond": "C-H", "radicals_formed": "[CH2]CC1CCOCS1 + [H]", "enthalpy_of_homolysis_kcal_per_mol": 101.5}

**FC1CCCC(Cl)N1**

{"bond": "C-Cl", "radicals_formed": "FC1CCC[CH]N1 + [Cl]", "enthalpy_of_homolysis_kcal_per_mol": 81.4}
{"bond": "C-H", "radicals_formed": "FC1CCC[C](Cl)N1 + [H]", "enthalpy_of_homolysis_kcal_per_mol": 93.5}
{"bond": "C-H", "radicals_formed": "F[C]1CCCC(Cl)N1 + [H]", "enthalpy_of_homolysis_kcal_per_mol": 96.6}
{"bond": "C-H", "radicals_formed": "FC1CC[CH]C(Cl)N1 + [H]", "enthalpy_of_homolysis_kcal_per_mol": 98.4}
{"bond": "C-H", "radicals_formed": "FC1C[CH]CC(Cl)N1 + [H]", "enthalpy_of_homolysis_kcal_per_mol": 100.7}
{"bond": "C-H", "radicals_formed": "FC1[CH]CCC(Cl)N1 + [H]", "enthalpy_of_homolysis_kcal_per_mol": 100.7}
{"bond": "N-H", "radicals_formed": "FC1CCCC(Cl)[N]1 + [H]", "enthalpy_of_homolysis_kcal_per_mol": 101.2}
{"bond": "C-F", "radicals_formed": "[F] + ClC1CCC[CH]N1", "enthalpy_of_homolysis_kcal_per_mol": 112.6}

**CCN1CCN(O)CC1**

{"bond": "N-O", "radicals_formed": "CCN1CC[N]CC1 + [OH]", "enthalpy_of_homolysis_kcal_per_mol": 63.4}
{"bond": "O-H", "radicals_formed": "CCN1CCN([O])CC1 + [H]", "enthalpy_of_homolysis_kcal_per_mol": 75.0}
{"bond": "C-N", "radicals_formed": "[CH2]C + ON1CC[N]CC1", "enthalpy_of_homolysis_kcal_per_mol": 80.3}
{"bond": "C-C", "radicals_formed": "[CH3] + [CH2]N1CCN(O)CC1", "enthalpy_of_homolysis_kcal_per_mol": 81.9}
{"bond": "C-H", "radicals_formed": "C[CH]N1CCN(O)CC1 + [H]", "enthalpy_of_homolysis_kcal_per_mol": 92.4}
{"bond": "C-H", "radicals_formed": "CCN1[CH]CN(O)CC1 + [H]", "enthalpy_of_homolysis_kcal_per_mol": 92.9}
{"bond": "C-H", "radicals_formed": "CCN1C[CH]N(O)CC1 + [H]", "enthalpy_of_homolysis_kcal_per_mol": 96.4}
{"bond": "C-H", "radicals_formed": "[CH2]CN1CCN(O)CC1 + [H]", "enthalpy_of_homolysis_kcal_per_mol": 101.1}